A distorted molecule: computed positions (Å), relaxed positions (Å), forces (meV/Å, ±9) and work on the way back, half of force times distance (meV); atoms in the order of the SMILES, hydrogens last

# CC(=O)O/C=C/[C@H]1C[C@@H]1CCl

atom x y z x0 y0 z0 Fx Fy Fz work
C1 -3.339 -3.086 0.070 -3.263 -3.182 0.049 7394 -4817 -670 519
C2 -2.579 -2.063 -0.563 -2.555 -2.005 -0.548 683 7383 -4524 188
O3 -3.127 -1.289 -1.478 -2.970 -1.301 -1.426 2820 -3740 4075 350
O4 -1.277 -1.760 -0.077 -1.345 -1.834 0.052 -3255 -4131 1497 360
C5 -0.476 -0.752 -0.421 -0.565 -0.787 -0.399 -6913 -1170 -3878 285
C6 0.562 -0.527 0.162 0.592 -0.532 0.201 10221 3019 2867 202
C7 1.675 0.562 -0.157 1.487 0.576 -0.193 -23844 2923 4502 2181
C8 0.856 1.655 -0.863 0.973 1.788 -0.918 3669 3474 -6057 612
C9 1.310 1.893 0.411 1.401 1.897 0.523 3737 1029 6258 523
C10 2.630 2.669 0.945 2.657 2.633 0.841 82 -7301 -5907 440
Cl11 3.351 1.972 2.280 3.426 1.989 2.329 618 -888 1985 64
H12 -2.617 -4.233 0.015 -2.654 -4.075 -0.074 -2258 3291 -254 313
H13 -4.172 -3.151 -0.406 -4.222 -3.309 -0.437 -5161 -850 -2735 239
H14 -3.406 -3.038 1.055 -3.399 -3.020 1.117 -419 766 4378 141
H15 -0.893 -0.270 -1.204 -0.970 -0.242 -1.237 -828 2073 -2497 102
H16 0.913 -1.188 0.851 0.901 -1.158 1.030 473 -1879 2233 169
H17 2.460 0.373 -0.349 2.498 0.276 -0.442 17816 -4400 -4720 771
H18 1.616 2.225 -1.603 1.615 2.229 -1.666 -2079 -1177 1050 -34
H19 -0.170 1.905 -1.118 -0.082 1.857 -1.127 68 -1244 -53 33
H20 0.611 1.995 1.215 0.608 1.986 1.254 -584 -618 331 10
H21 3.348 2.625 0.090 3.388 2.526 0.045 -338 -38 587 -18
H22 2.399 3.565 1.018 2.479 3.689 1.025 -1901 8292 1535 443

Sum of the work: 7893 meV. Energy above the relaxed shape: 7425 meV